Proton affinities of COC1CCCC(NC(C)=O)O1 (calculated, isolated molecules, 298.15 K, machine-learned potential, ±0.02 eV):

ion formed,atom,proton affinity (eV)
COC1CCCC(NC(C)=[OH+])O1,O,9.636